## Proton affinities (computed, gas phase, 298.15 K, ±1.9 kJ/mol)

### N#CCCOS(=O)(=O)O

| ion formed | atom | proton affinity (kJ/mol) |
| --- | --- | --- |
| [NH+]#CCCOS(=O)(=O)O | N | 778.6 |
| N#CCCOS(=O)(O)=[OH+] | O | 765.6 |
| N#CCCOS(=O)(=O)[OH2+] | O | 714.1 |
| N#CCC[OH+]S(=O)(=O)O | O | 701.5 |

### N#CCOS(=O)(=O)O

| ion formed | atom | proton affinity (kJ/mol) |
| --- | --- | --- |
| [NH+]#CCOS(=O)(=O)O | N | 751.0 |
| N#CCOS(=O)(O)=[OH+] | O | 713.8 |
| N#CCOS(=O)(=O)[OH2+] | O | 661.3 |
| N#CC[OH+]S(=O)(=O)O | O | 647.9 |

### NCOS(=O)(=O)O

| ion formed | atom | proton affinity (kJ/mol) |
| --- | --- | --- |
| [NH3+]COS(=O)(=O)O | N | 847.4 |

### O=CCOS(=O)(=O)O

| ion formed | atom | proton affinity (kJ/mol) |
| --- | --- | --- |
| O=S(=O)(O)OCC=[OH+] | O | 762.8 |
| O=CCOS(=O)(O)=[OH+] | O | 761.0 |
| O=CC[OH+]S(=O)(=O)O | O | 688.5 |

### O=S(=O)(O)OCBr

| ion formed | atom | proton affinity (kJ/mol) |
| --- | --- | --- |
| O=S(O)(=[OH+])OCBr | O | 734.5 |
| O=S(=O)([OH2+])OCBr | O | 679.5 |
| O=S(=O)(O)[OH+]CBr | O | 675.1 |

### O=S(=O)(O)OCC1CC1

| ion formed | atom | proton affinity (kJ/mol) |
| --- | --- | --- |
| O=S(O)(=[OH+])OCC1CC1 | O | 772.5 |
| O=S(=O)(O)[OH+]CC1CC1 | O | 724.5 |
| O=S(=O)([OH2+])OCC1CC1 | O | 713.5 |